## Calculated geometry (isolated molecules, Å, at the energy minimum)

27
C9H14O3S
H 2.84 1.99 -2.19
H -3.50 1.01 -0.01
C 0.96 2.22 -1.27
C -0.12 0.31 -0.05
C 2.01 2.65 -1.98
H 2.07 -4.21 0.36
C -2.63 0.39 -0.24
H 1.76 0.26 -1.02
C -1.49 1.17 1.88
H -2.36 1.78 2.13
O -0.79 -1.71 1.02
H -2.55 0.31 -1.32
H -1.61 0.20 2.35
H -0.60 1.65 2.29
O 1.56 -2.18 -1.54
C 1.20 -3.61 0.61
C -1.38 1.04 0.36
O 2.67 -1.46 0.57
H 0.30 -4.03 0.16
H 1.10 -3.51 1.68
H -1.31 2.04 -0.05
H -2.80 -0.60 0.17
C 0.89 0.86 -0.77
C 0.02 -1.09 0.37
S 1.54 -2.04 -0.11
H 2.07 3.66 -2.35
H 0.14 2.90 -1.07

Structure: C=C/C=C(/C(=O)S(C)(=O)=O)C(C)C

27
C9H14O3S
C 0.84 2.30 -0.63
S -2.38 0.40 -0.33
H -0.24 0.85 -1.77
C 1.17 -1.93 1.55
H 1.73 2.35 -0.00
H 0.97 2.98 -1.46
H -4.60 0.24 0.20
H -0.01 2.63 -0.04
H 2.22 -1.07 -0.11
O -1.12 -0.13 1.90
H 1.71 -0.57 -2.38
C 0.40 -0.07 0.03
C -3.70 0.04 0.78
H 2.07 -3.49 2.65
H 2.77 0.52 -1.46
C 2.16 -2.78 1.84
H 3.09 -2.78 1.28
H -3.65 -1.00 1.06
O -2.40 1.80 -0.63
H -3.64 0.69 1.64
C -0.90 0.04 0.72
H 0.26 -1.94 2.13
C 1.82 0.45 -2.01
O -2.39 -0.56 -1.40
C 1.30 -0.99 0.45
H 1.89 1.12 -2.87
C 0.65 0.87 -1.14

Structure: C=C/C=C(\C(=O)S(C)(=O)=O)C(C)C

23
C8H10O4S
H 4.12 -0.38 -1.57
C -1.32 -0.94 -2.18
C -0.13 0.18 0.90
S -1.96 0.45 1.00
O 0.53 0.68 1.78
H 4.74 0.85 -0.33
C 1.62 -0.49 -0.69
H -3.18 1.60 2.55
C -2.11 1.41 2.46
O -2.34 1.25 -0.13
C -0.63 -1.44 -0.99
C 0.34 -0.58 -0.26
O -0.23 -1.86 -2.29
H 1.85 -1.08 -1.58
H -1.74 0.84 3.31
C 2.70 0.31 -0.16
C 3.92 0.26 -0.72
H -1.57 2.34 2.35
H -2.29 -1.35 -2.44
H -1.13 -2.20 -0.41
H -1.11 0.06 -2.52
H 2.52 0.93 0.70
O -2.58 -0.83 1.21

Structure: C=C/C=C(\C(=O)S(C)(=O)=O)[C@H]1CO1

30
C12H13NO3S
O 2.46 -1.01 -1.41
C -0.92 -0.68 1.56
C 0.69 1.02 -1.32
S 2.31 0.28 -0.79
C -0.54 -2.97 0.05
C -0.47 0.77 -0.43
H 3.32 1.37 -2.63
C 3.45 1.40 -1.55
C -0.40 -1.72 -0.54
H -0.50 3.43 -1.32
H -2.16 1.53 0.50
C -0.59 -0.56 0.20
H -3.07 3.74 0.34
H -1.03 0.21 2.16
C -1.34 1.77 -0.17
H -1.30 -2.00 3.20
C -2.25 4.02 -0.31
H 3.28 2.39 -1.16
H -0.56 -5.09 1.52
C -0.87 -3.09 1.40
H -2.22 5.04 -0.66
H -0.39 -3.87 -0.55
H -0.93 -4.36 2.98
O 2.42 0.42 0.63
H 4.43 1.03 -1.27
O 0.72 1.71 -2.30
C -1.06 -1.92 2.15
N -1.06 -4.34 1.98
H -0.13 -1.66 -1.59
C -1.30 3.13 -0.66

Structure: C=C/C=C(\C(=O)S(C)(=O)=O)c1ccc(N)cc1